Conformers, computed (isolated molecules, atoms numbered as in the SMILES, hydrogens last, ±0.004 eV)

Nc1ccc([C@H](O)Cc2ccc(Cl)cc2)cc1:

conformer: shape | energy above the lowest (eV)
1: H18-N1-C2-C3 156°; C4-C5-C6-O7 43°; C5-C6-O7-H23 48°; C5-C6-C8-C9 -62°; C6-C8-C9-C10 -85° | 0.000
2: H18-N1-C2-C3 26°; C4-C5-C6-O7 -139°; C5-C6-O7-H23 50°; C5-C6-C8-C9 -64°; C6-C8-C9-C10 -90° | 0.001
3: H18-N1-C2-C3 157°; C4-C5-C6-O7 -145°; C5-C6-O7-H23 48°; C5-C6-C8-C9 58°; C6-C8-C9-C10 -97° | 0.014
4: H18-N1-C2-C3 28°; C4-C5-C6-O7 -167°; C5-C6-O7-H23 -75°; C5-C6-C8-C9 67°; C6-C8-C9-C10 -84° | 0.041
5: H18-N1-C2-C3 -27°; C4-C5-C6-O7 -141°; C5-C6-O7-H23 57°; C5-C6-C8-C9 -172°; C6-C8-C9-C10 96° | 0.049

CC(=O)c1cccc(/C=C\CC(=O)O)c1:

1: C1-C2-C4-C5 -173°; C7-C8-C9-C10 -140°; C9-C10-C11-C12 -105°; C10-C11-C12-O13 105°; C11-C12-O14-H26 178° | 0.000
2: C1-C2-C4-C5 -178°; C7-C8-C9-C10 -40°; C9-C10-C11-C12 106°; C10-C11-C12-O13 -100°; C11-C12-O14-H26 -177° | 0.052
3: C1-C2-C4-C5 -177°; C7-C8-C9-C10 -137°; C9-C10-C11-C12 -116°; C10-C11-C12-O13 -85°; C11-C12-O14-H26 -178° | 0.056
4: C1-C2-C4-C5 1°; C7-C8-C9-C10 -46°; C9-C10-C11-C12 104°; C10-C11-C12-O13 -27°; C11-C12-O14-H26 177° | 0.074

CCO[C@H]1NCC[C@H]2C[C@H](C(F)F)[C@@](Cl)(Br)[C@H]([N+](=O)[O-])[C@H]21:

1: C1-C2-O3-C4 179°; C2-O3-C4-N5 156°; C9-C10-C11-F12 78°; C14-C17-N18-O19 -74°; O3 on C4 equatorial; C9 on C8 equatorial; C17 on C21 axial; C7 on C8 axial; C11 on C10 equatorial; Cl15 on C14 axial; Br16 on C14 equatorial; N18 on C17 equatorial; C4 on C21 equatorial | 0.000
2: C1-C2-O3-C4 -87°; C2-O3-C4-N5 155°; C9-C10-C11-F12 -40°; C14-C17-N18-O19 -76°; O3 on C4 equatorial; C9 on C8 equatorial; C17 on C21 axial; C7 on C8 axial; C11 on C10 equatorial; Cl15 on C14 axial; Br16 on C14 equatorial; N18 on C17 equatorial; C4 on C21 equatorial | 0.068
3: C1-C2-O3-C4 70°; C2-O3-C4-N5 132°; C9-C10-C11-F12 77°; C14-C17-N18-O19 108°; O3 on C4 equatorial; C9 on C8 equatorial; C17 on C21 axial; C7 on C8 axial; C11 on C10 equatorial; Cl15 on C14 axial; Br16 on C14 equatorial; N18 on C17 equatorial; C4 on C21 equatorial | 0.108
4: C1-C2-O3-C4 86°; C2-O3-C4-N5 95°; C9-C10-C11-F12 -39°; C14-C17-N18-O19 106°; O3 on C4 equatorial; C9 on C8 equatorial; C17 on C21 axial; C7 on C8 axial; C11 on C10 equatorial; Cl15 on C14 axial; Br16 on C14 equatorial; N18 on C17 equatorial; C4 on C21 equatorial | 0.146
5: C1-C2-O3-C4 -129°; C2-O3-C4-N5 77°; C9-C10-C11-F12 78°; C14-C17-N18-O19 -71°; O3 on C4 equatorial; C9 on C8 equatorial; C17 on C21 axial; C7 on C8 axial; C11 on C10 equatorial; Cl15 on C14 axial; Br16 on C14 equatorial; N18 on C17 equatorial; C4 on C21 equatorial | 0.159